# Reaction energies, computed (gas phase, 298.15 K, ±0.7 kcal/mol)

reaction: type | reaction enthalpy (kcal/mol) | ΔG (kcal/mol)
CC(N)C(=O)OCS(C)(=O)=O + C -> CC + CS(=O)(=O)COC(=O)CN: exchange of groups with methane | 5.6 | 3.9
CC(N)C(=O)OCS(C)(=O)=O + C -> CC(C)N + CS(=O)(=O)COC=O: exchange of groups with methane | 10.1 | 8.0
CC(N)C(=O)OC[N+](=O)[O-] + ClCl -> CC(N)(Cl)C(=O)OC[N+](=O)[O-] + Cl: chlorination of a saturated carbon | -31.6 | -30.4
CC(N)C(=O)OC[N+](=O)[O-] + C -> CC(C)N + O=COC[N+](=O)[O-]: exchange of groups with methane | 10.3 | 8.4
CC(N)C(=O)OCc1ccccc1 + C -> CC(=O)OCc1ccccc1 + CCN: exchange of groups with methane | 5.3 | 2.4
CC(N)C(=O)OCc1ccccc1 + ClCl -> CC(N)C(=O)OCc1ccccc1Cl + Cl: chlorination of the aromatic ring | -29.0 | -28.3
CCC(N)C(=O)OC + O -> CCC(N)C(=O)O + CO: hydrolysis of the C(=O)-O bond | 5.0 | 3.8
CCC(N)C(=O)OC + C -> CCC(C)N + COC=O: exchange of groups with methane | 8.8 | 7.3
CCC(N)C(=O)OCC(=O)O + C -> CCOC(=O)C(N)CC + O=CO: exchange of groups with methane | 5.0 | 2.3
CCC(N)C(=O)OCC(=O)O + O -> CCC(N)C(=O)O + O=C(O)CO: hydrolysis of the C(=O)-O bond | 0.7 | -1.5
CCC(N)C(=O)OCC(C)=O + CN -> CCC(N)C(=O)OCC(C)=NC + O: imine formation with methylamine | -0.8 | 0.3
CCC(N)C(=O)OCC(C)=O + C#N -> CCC(N)C(=O)OCC(C)(O)C#N: addition of hydrogen cyanide to the carbonyl group | -12.0 | 0.1
CCC(N)C(=O)OCC(C)C + C -> CC(C)COC(=O)CN + CCC: exchange of groups with methane | 5.5 | 2.9
CCC(N)C(=O)OCC(C)C + ClCl -> CCC(N)C(=O)OCC(C)(C)Cl + Cl: chlorination of a saturated carbon | -31.9 | -31.1
CCC(N)C(=O)OCC(F)(F)F + O -> CCC(N)C(=O)O + OCC(F)(F)F: hydrolysis of the C(=O)-O bond | 2.0 | 0.2
CCC(N)C(=O)OCC(F)(F)F + C -> CCC + NCC(=O)OCC(F)(F)F: exchange of groups with methane | 5.3 | 2.9
CCC(N)C(=O)OCC1CC1 + C -> CC + CC(N)C(=O)OCC1CC1: exchange of groups with methane | 2.8 | 1.6
CCC(N)C(=O)OCC1CC1 + [H][H] -> CCC(N)C(=O)OCC(C)C: opening of the three-membered ring with hydrogen | -38.0 | -30.1
CCC(N)C(=O)OCCN + C -> CCC + NCCOC(=O)CN: exchange of groups with methane | 5.2 | 3.1
CCC(N)C(=O)OCCN + O -> CCC(N)C(=O)O + NCCO: hydrolysis of the C(=O)-O bond | 2.9 | 1.7
CCC(N)C(=O)OCCO -> C=COC(=O)C(N)CC + O: loss of water | 9.2 | -3.0
CCC(N)C(=O)OCCO + ClCl -> NC(CCCl)C(=O)OCCO + Cl: chlorination of a saturated carbon | -28.6 | -27.8
CCC(N)C(=O)OCCc1ccccc1 + O[N+](=O)[O-] -> CCC(N)C(=O)OCCc1cccc([N+](=O)[O-])c1 + O: nitration of the aromatic ring with nitric acid | -30.6 | -28.7
CCC(N)C(=O)OCCc1ccccc1 + C -> CCOC(=O)C(N)CC + Cc1ccccc1: exchange of groups with methane | 2.7 | -0.9